# Computed conformers (gas phase, atoms numbered as in the SMILES, hydrogens last, machine-learned potential, ±0.1 kcal/mol)

## NN[C@@]12CCC[C@]13[C@@H](NC2)N[C@@H](Cl)[C@H]3CNc1nnn[nH]1

| conformer | shape | ΔE (kcal/mol) |
| --- | --- | --- |
| 1 | H22-N1-N2-C3 -86°; N1-N2-C3-C4 61°; C12-C14-C15-N16 -80°; C14-C15-N16-C17 -85°; C15-N16-C17-N18 10° | 0.00 |
| 2 | H22-N1-N2-C3 -101°; N1-N2-C3-C4 176°; C12-C14-C15-N16 180°; C14-C15-N16-C17 67°; C15-N16-C17-N18 8° | 0.47 |
| 3 | H22-N1-N2-C3 153°; N1-N2-C3-C4 175°; C12-C14-C15-N16 -68°; C14-C15-N16-C17 141°; C15-N16-C17-N18 135° | 2.76 |
| 4 | H22-N1-N2-C3 88°; N1-N2-C3-C4 60°; C12-C14-C15-N16 -68°; C14-C15-N16-C17 142°; C15-N16-C17-N18 133° | 3.07 |
| 5 | H22-N1-N2-C3 88°; N1-N2-C3-C4 172°; C12-C14-C15-N16 -169°; C14-C15-N16-C17 -166°; C15-N16-C17-N18 -10° | 3.22 |

## NN[C@@]12CCC[C@@H]1CCCC[C@@H]2S(N)(=O)=O

| conformer | shape | ΔE (kcal/mol) |
| --- | --- | --- |
| 1 | H17-N1-N2-C3 -98°; N1-N2-C3-C4 175°; C11-C12-S13-N14 58°; C12-S13-N14-H36 -118°; hydrogen bond N1-H···O15 2.23 Å | 0.00 |
| 2 | H17-N1-N2-C3 -85°; N1-N2-C3-C4 52°; C11-C12-S13-N14 43°; C12-S13-N14-H36 122° | 3.27 |
| 3 | H17-N1-N2-C3 -102°; N1-N2-C3-C4 173°; C11-C12-S13-N14 -54°; C12-S13-N14-H36 116°; hydrogen bond N2-H···O16 2.19 Å | 3.47 |
| 4 | H17-N1-N2-C3 -48°; N1-N2-C3-C4 177°; C11-C12-S13-N14 61°; C12-S13-N14-H36 118° | 4.70 |

## NN[C@@]12CCC[C@@H]1CCCC[C@H]2S(N)(=O)=O

| conformer | shape | ΔE (kcal/mol) |
| --- | --- | --- |
| 1 | H17-N1-N2-C3 148°; N1-N2-C3-C4 -176°; C11-C12-S13-N14 -65°; C12-S13-N14-H36 -114°; hydrogen bond N1-H···O16 2.17 Å | 0.00 |
| 2 | H17-N1-N2-C3 -138°; N1-N2-C3-C4 55°; C11-C12-S13-N14 179°; C12-S13-N14-H36 -84°; hydrogen bond N1-H···O16 2.11 Å | 1.71 |
| 3 | H17-N1-N2-C3 149°; N1-N2-C3-C4 -173°; C11-C12-S13-N14 52°; C12-S13-N14-H36 140° | 2.33 |
| 4 | H17-N1-N2-C3 -144°; N1-N2-C3-C4 65°; C11-C12-S13-N14 -42°; C12-S13-N14-H36 -126°; hydrogen bond N1-H···O16 2.09 Å | 4.04 |
| 5 | H17-N1-N2-C3 -81°; N1-N2-C3-C4 64°; C11-C12-S13-N14 -62°; C12-S13-N14-H36 123°; hydrogen bond N1-H···O15 2.04 Å | 4.34 |

## NN[C@@]12CCC[C@@H]1CCOCC2

| conformer | shape | ΔE (kcal/mol) |
| --- | --- | --- |
| 1 | H13-N1-N2-C3 95°; N1-N2-C3-C4 71° | 0.00 |
| 2 | H13-N1-N2-C3 -36°; N1-N2-C3-C4 -57°; hydrogen bond N2-H···O10 2.12 Å | 2.26 |
| 3 | H13-N1-N2-C3 -29°; N1-N2-C3-C4 53° | 2.43 |
| 4 | H13-N1-N2-C3 -86°; N1-N2-C3-C4 -57° | 2.55 |
| 5 | H13-N1-N2-C3 151°; N1-N2-C3-C4 58° | 2.93 |

## NN[C@@]12CCC[C@H]1CCOCC2

| conformer | shape | ΔE (kcal/mol) |
| --- | --- | --- |
| 1 | H13-N1-N2-C3 -149°; N1-N2-C3-C4 68°; hydrogen bond N2-H···O10 2.23 Å | 0.00 |
| 2 | H13-N1-N2-C3 30°; N1-N2-C3-C4 68°; hydrogen bond N2-H···O10 2.23 Å | 0.41 |
| 3 | H13-N1-N2-C3 -152°; N1-N2-C3-C4 70° | 2.31 |
| 4 | H13-N1-N2-C3 -86°; N1-N2-C3-C4 -50° | 3.03 |

## NN[C@@]12CCC[C@@H]1CCS[C@@H]2S(N)(=O)=O

| conformer | shape | ΔE (kcal/mol) |
| --- | --- | --- |
| 1 | H16-N1-N2-C3 -100°; N1-N2-C3-C4 176°; S10-C11-S12-N13 -56°; C11-S12-N13-H31 -121°; N2 on C3 equatorial; C4 on C3 axial; C6 on C7 equatorial; S12 on C11 equatorial; hydrogen bond N2-H···O14 2.15 Å | 0.00 |
| 2 | H16-N1-N2-C3 112°; N1-N2-C3-C4 70°; S10-C11-S12-N13 55°; C11-S12-N13-H31 -58°; N2 on C3 axial; C4 on C3 equatorial; C6 on C7 axial; S12 on C11 axial | 1.32 |
| 3 | H16-N1-N2-C3 145°; N1-N2-C3-C4 -65°; S10-C11-S12-N13 54°; C11-S12-N13-H31 -59°; N2 on C3 axial; C4 on C3 equatorial; C6 on C7 axial; S12 on C11 axial | 2.38 |
| 4 | H16-N1-N2-C3 146°; N1-N2-C3-C4 -65°; S10-C11-S12-N13 57°; C11-S12-N13-H31 137°; N2 on C3 axial; C4 on C3 equatorial; C6 on C7 axial; S12 on C11 axial | 2.68 |
| 5 | H16-N1-N2-C3 -89°; N1-N2-C3-C4 -169°; S10-C11-S12-N13 40°; C11-S12-N13-H31 126°; N2 on C3 equatorial; C4 on C3 axial; C6 on C7 equatorial; S12 on C11 equatorial; hydrogen bond N1-H···O15 2.27 Å | 5.03 |